Calculated tautomeric equilibria (isolated molecules, 298.15 K, ±1.2 to 3 kJ/mol):

tautomer A	tautomer B	ΔH (A to B) (kJ/mol)	ΔG (A to B) (kJ/mol)
NCC=C(O)Cl	NCCC(=O)Cl	-64.8	-68.0
COCC=C(O)OC(C)Cc1ccccc1	COCCC(=O)OC(C)Cc1ccccc1	-104.8	-104.1
C=C(O)OC(C)SC	CSC(C)OC(C)=O	-109.7	-112.6
CSc1cc2cccc(C(=N)O)c2[nH]1	CSc1cc2cccc(C(N)=O)c2[nH]1	-55.1	-55.3
CSC1=CC2=CC=CC(C(N)=O)C2=N1	CSc1cc2cccc(C(N)=O)c2[nH]1	-148.8	-146.6
CSC1=CC2=CC=CC(C(=N)O)C2=N1	CSc1cc2cccc(C(N)=O)c2[nH]1	-201.2	-200.3
NCCCC=S	NCCC=CS	-10.2	-6.1
CC(C)NC(O)=NS(C)=O	CC(C)NC(=O)NS(C)=O	-11.1	-13.1
CC(C)N=C(O)NS(C)=O	CC(C)NC(=O)NS(C)=O	-73.8	-75.2